Isomers of C15H18F3NO3, calculated (isolated molecules, 298.15 K, from a machine-learned potential, ±1.3 kJ/mol)

| isomer | ΔH relative to the lowest isomer listed (kJ/mol) |
| --- | --- |
| O=[N+]([O-])c1ccc(CC[C@H]2CC[C@@H](OC(F)(F)F)CC2)cc1 | 5.9 |
| O=[N+]([O-])c1ccc(CC[C@H]2CC[C@H](OC(F)(F)F)CC2)cc1 | 0.0 |